Proton affinities, computed (gas phase, 298.15 K, machine-learned potential, ±2 kJ/mol)

N#CCCC(Cl)[N+](=O)[O-]:

ion formed: atom | proton affinity (kJ/mol)
- [NH+]#CCCC(Cl)[N+](=O)[O-]: N | 787

N#CCCCC(Cl)CN:

- N#CCCCC(Cl)C[NH3+]: N | 939
- [NH+]#CCCCC(Cl)CN: N | 802

N#Cc1ccc(C(Cl)CCc2ccco2)cc1:

- [NH+]#Cc1ccc(C(Cl)CCc2ccco2)cc1: N | 819